# Bond strengths, computed (gas phase, 298.15 K, from a machine-learned potential, ±2 kJ/mol)

## O=[N+]([O-])c1ccc2c(C(F)(F)F)c[nH]c2c1

bond: radicals formed, bond dissociation enthalpy (kJ/mol)
C-N: O=[N+][O-] + FC(F)(F)c1c[nH]c2c[c]ccc12, 310.6
N-H: O=[N+]([O-])c1ccc2c(c1)[N]C=C2C(F)(F)F + [H], 410.6
C-H: O=[N+]([O-])c1c[c]c2c(C(F)(F)F)c[nH]c2c1 + [H], 480.7
C-H: O=[N+]([O-])c1[c]cc2c(C(F)(F)F)c[nH]c2c1 + [H], 485.2
C-H: O=[N+]([O-])c1[c]c2[nH]cc(C(F)(F)F)c2cc1 + [H], 488.3
C-C: O=[N+]([O-])c1ccc2[c]c[nH]c2c1 + F[C](F)F, 494.5
C-F: O=[N+]([O-])c1ccc2c([C](F)F)c[nH]c2c1 + [F], 506.3
C-H: O=[N+]([O-])c1ccc2c(C(F)(F)F)[c][nH]c2c1 + [H], 506.6

## C[Si](C)(C)c1cccc(CCl)c1

C-Cl: [CH2]c1cccc([Si](C)(C)C)c1 + [Cl], 299.9
C-H: C[Si](C)(C)c1cccc([CH]Cl)c1 + [H], 361.7
C-Si: [CH3] + C[Si](C)c1cccc(CCl)c1, 392.2
C-C: C[Si](C)(C)c1c[c]ccc1 + [CH2]Cl, 420.2
C-H: [CH2][Si](C)(C)c1cccc(CCl)c1 + [H], 423.9
C-Si: C[Si](C)C + ClCc1c[c]ccc1, 432.4
C-H: C[Si](C)(C)c1[c]c(CCl)ccc1 + [H], 464.4
C-H: C[Si](C)(C)c1[c]ccc(CCl)c1 + [H], 465.3
C-H: C[Si](C)(C)c1c[c]cc(CCl)c1 + [H], 470.0
C-H: C[Si](C)(C)c1cc[c]c(CCl)c1 + [H], 472.3

## CC(=O)OCCCl

C-Cl: [CH2]COC(C)=O + [Cl], 354.4
C-C: [CH2]OC(C)=O + [CH2]Cl, 366.3
C-O: CC([O])=O + [CH2]CCl, 367.0
C-C: [CH3] + O=[C]OCCCl, 397.6
C-H: CC(=O)O[CH]CCl + [H], 403.3
C-H: CC(=O)OC[CH]Cl + [H], 408.3
C-H: [CH2]C(=O)OCCCl + [H], 412.7
C-O: C[C]=O + [O]CCCl, 416.8

## CC(=O)OCC(=O)CS(C)(=O)=O

C-S: [CH2]C(=O)COC(C)=O + C[S](=O)=O, 276.7
C-S: CC(=O)OCC(=O)C[S](=O)=O + [CH3], 315.0
C-O: CC([O])=O + [CH2]C(=O)CS(C)(=O)=O, 342.6
C-C: [CH2]OC(C)=O + CS(=O)(=O)C[C]=O, 359.2
C-C: CC(=O)OC[C]=O + [CH2]S(C)(=O)=O, 365.1
C-H: CC(=O)O[CH]C(=O)CS(C)(=O)=O + [H], 373.2
C-C: [CH3] + CS(=O)(=O)CC(=O)CO[C]=O, 406.2
C-H: [CH2]C(=O)OCC(=O)CS(C)(=O)=O + [H], 413.5
C-H: CC(=O)OCC(=O)[CH]S(C)(=O)=O + [H], 417.8
C-O: C[C]=O + CS(=O)(=O)CC(=O)C[O], 420.6
C-H: [CH2]S(=O)(=O)CC(=O)COC(C)=O + [H], 439.6

## O=CCOC(=O)CC(=O)O

C-C: [CH]=O + [CH2]OC(=O)CC(=O)O, 341.7
C-O: [CH2]C=O + [O]C(=O)CC(=O)O, 342.9
C-C: [CH2]C(=O)OCC=O + O=[C]O, 362.3
C-C: O=[C]OCC=O + [CH2]C(=O)O, 372.3
C-H: O=C[CH]OC(=O)CC(=O)O + [H], 374.5
C-H: O=[C]COC(=O)CC(=O)O + [H], 376.1
C-H: O=CCOC(=O)[CH]C(=O)O + [H], 391.5
C-O: [O]CC=O + O=[C]CC(=O)O, 421.0
C-O: O=[C]CC(=O)OCC=O + [OH], 458.1
O-H: [O]C(=O)CC(=O)OCC=O + [H], 464.2

## CS(=O)(=O)CC(N)CC(=O)O

C-S: [CH3] + NC(CC(=O)O)C[S](=O)=O, 307.5
C-S: C[S](=O)=O + [CH2]C(N)CC(=O)O, 307.9
C-C: CS(=O)(=O)C[CH]N + [CH2]C(=O)O, 322.8
C-N: CS(=O)(=O)C[CH]CC(=O)O + [NH2], 357.4
C-C: [CH2]S(C)(=O)=O + N[CH]CC(=O)O, 363.9
C-H: CS(=O)(=O)C[C](N)CC(=O)O + [H], 373.5
C-C: [CH2]C(N)CS(C)(=O)=O + O=[C]O, 400.1
C-H: CS(=O)(=O)CC(N)[CH]C(=O)O + [H], 405.5
N-H: CS(=O)(=O)CC([NH])CC(=O)O + [H], 428.4
C-H: CS(=O)(=O)[CH]C(N)CC(=O)O + [H], 430.3
C-H: [CH2]S(=O)(=O)CC(N)CC(=O)O + [H], 439.2
C-O: CS(=O)(=O)CC(N)C[C]=O + [OH], 465.0
O-H: CS(=O)(=O)CC(N)CC([O])=O + [H], 467.8